Tautomeric equilibria (calculated, isolated molecules, 298.15 K, ±0.02 eV)

tautomer A	tautomer B	ΔH (A to B) (eV)	ΔG (A to B) (eV)	B at equilibrium (%)
CS(=O)(=O)CNC(=O)OCC(F)(F)F	CS(=O)(=O)CN=C(O)OCC(F)(F)F	0.838	0.876	<1
CS(=O)(=O)CNC(=O)OCC1CC1	CS(=O)(=O)CN=C(O)OCC1CC1	0.724	0.763	<1
CS(=O)(=O)CNC(=O)OCCN	CS(=O)(=O)CN=C(O)OCCN	0.676	0.714	<1
CS(=O)(=O)CNC(=O)OCCO	CS(=O)(=O)CN=C(O)OCCO	0.776	0.785	<1